Heats of reaction, calculated (isolated molecules, 298.15 K, from a machine-learned potential, ±0.03 eV):

reaction: type | reaction enthalpy (eV) | ΔG (eV) | log10 K
- COc1[nH]c(N)cc1C(F)F + ClCl = COc1[nH]c(N)cc1C(F)(F)Cl + Cl: chlorination of a saturated carbon | -1.260 | -1.222 | 20.7
- COc1[nH]cnc1CN + O[N+](=O)[O-] = COc1[nH]c([N+](=O)[O-])nc1CN + O: nitration of the aromatic ring with nitric acid | -1.236 | -1.170 | 19.8
- COc1[nH]nc(C#Cc2ccccc2)c1C(=O)OC(C)(C)C + ClCl = COc1[nH]nc(C#Cc2ccccc2Cl)c1C(=O)OC(C)(C)C + Cl: chlorination of the aromatic ring | -1.265 | -1.231 | 20.8
- COc1[nH]nc2c1CC2 + ClCl = COc1[nH]nc2c1C(Cl)C2 + Cl: chlorination of a saturated carbon | -1.330 | -1.309 | 22.1